Bond lengths and angles, computed (isolated molecules, atoms numbered as in the SMILES, hydrogens last)

C=Cc1ccc(Cl)c(N(C)C)c1[C@@H](C)[C@@]1(CC=O)CC[C@H](Br)S1:

{"bond": "C1=C2", "length_angstrom": 1.335}
{"bond": "C2-C3", "length_angstrom": 1.480}
{"bond": "C3:C4", "length_angstrom": 1.394}
{"bond": "C4:C5", "length_angstrom": 1.382}
{"bond": "C5:C6", "length_angstrom": 1.385}
{"bond": "C6-Cl7", "length_angstrom": 1.735}
{"bond": "C6:C8", "length_angstrom": 1.404}
{"bond": "C8-N9", "length_angstrom": 1.424}
{"bond": "N9-C10", "length_angstrom": 1.463}
{"bond": "N9-C11", "length_angstrom": 1.459}
{"bond": "C8:C12", "length_angstrom": 1.410}
{"bond": "C12-C13", "length_angstrom": 1.528}
{"bond": "C13-C14", "length_angstrom": 1.529}
{"bond": "C13-C15", "length_angstrom": 1.556}
{"bond": "C15-C16", "length_angstrom": 1.544}
{"bond": "C16-C17", "length_angstrom": 1.508}
{"bond": "C17=O18", "length_angstrom": 1.209}
{"bond": "C15-C19", "length_angstrom": 1.559}
{"bond": "C19-C20", "length_angstrom": 1.522}
{"bond": "C20-C21", "length_angstrom": 1.514}
{"bond": "C21-Br22", "length_angstrom": 1.983}
{"bond": "C21-S23", "length_angstrom": 1.784}
{"bond": "C12:C3", "length_angstrom": 1.413}
{"bond": "S23-C15", "length_angstrom": 1.843}
{"bond": "C1-H24", "length_angstrom": 1.080}
{"bond": "C1-H25", "length_angstrom": 1.082}
{"bond": "C2-H26", "length_angstrom": 1.084}
{"bond": "C4-H27", "length_angstrom": 1.081}
{"bond": "C5-H28", "length_angstrom": 1.080}
{"bond": "C10-H29", "length_angstrom": 1.088}
{"bond": "C10-H30", "length_angstrom": 1.091}
{"bond": "C10-H31", "length_angstrom": 1.090}
{"bond": "C11-H32", "length_angstrom": 1.087}
{"bond": "C11-H33", "length_angstrom": 1.095}
{"bond": "C11-H34", "length_angstrom": 1.090}
{"bond": "C13-H35", "length_angstrom": 1.092}
{"bond": "C14-H36", "length_angstrom": 1.087}
{"bond": "C14-H37", "length_angstrom": 1.090}
{"bond": "C14-H38", "length_angstrom": 1.090}
{"bond": "C16-H39", "length_angstrom": 1.089}
{"bond": "C16-H40", "length_angstrom": 1.089}
{"bond": "C17-H41", "length_angstrom": 1.104}
{"bond": "C19-H42", "length_angstrom": 1.090}
{"bond": "C19-H43", "length_angstrom": 1.089}
{"bond": "C20-H44", "length_angstrom": 1.089}
{"bond": "C20-H45", "length_angstrom": 1.091}
{"bond": "C21-H46", "length_angstrom": 1.085}

{"angle": "C1-C2-C3", "value_degrees": 123.6}
{"angle": "C2-C3-C4", "value_degrees": 117.7}
{"angle": "C2-C3-C12", "value_degrees": 122.1}
{"angle": "C4-C3-C12", "value_degrees": 120.3}
{"angle": "C3-C4-C5", "value_degrees": 120.8}
{"angle": "C4-C5-C6", "value_degrees": 118.9}
{"angle": "C5-C6-Cl7", "value_degrees": 116.6}
{"angle": "C5-C6-C8", "value_degrees": 122.2}
{"angle": "Cl7-C6-C8", "value_degrees": 121.2}
{"angle": "C6-C8-N9", "value_degrees": 122.8}
{"angle": "C6-C8-C12", "value_degrees": 118.4}
{"angle": "N9-C8-C12", "value_degrees": 118.8}
{"angle": "C8-N9-C10", "value_degrees": 117.1}
{"angle": "C8-N9-C11", "value_degrees": 114.2}

C=Cc1ccc(Cl)c(N(C)C)c1[C@@H](C)[C@]1(CC=O)CC[C@@H](Br)S1:

{"bond": "C1=C2", "length_angstrom": 1.337}
{"bond": "C2-C3", "length_angstrom": 1.476}
{"bond": "C3:C4", "length_angstrom": 1.400}
{"bond": "C4:C5", "length_angstrom": 1.379}
{"bond": "C5:C6", "length_angstrom": 1.387}
{"bond": "C6-Cl7", "length_angstrom": 1.734}
{"bond": "C6:C8", "length_angstrom": 1.399}
{"bond": "C8-N9", "length_angstrom": 1.424}
{"bond": "N9-C10", "length_angstrom": 1.455}
{"bond": "N9-C11", "length_angstrom": 1.456}
{"bond": "C8:C12", "length_angstrom": 1.422}
{"bond": "C12-C13", "length_angstrom": 1.526}
{"bond": "C13-C14", "length_angstrom": 1.530}
{"bond": "C13-C15", "length_angstrom": 1.567}
{"bond": "C15-C16", "length_angstrom": 1.544}
{"bond": "C16-C17", "length_angstrom": 1.507}
{"bond": "C17=O18", "length_angstrom": 1.209}
{"bond": "C15-C19", "length_angstrom": 1.540}
{"bond": "C19-C20", "length_angstrom": 1.519}
{"bond": "C20-C21", "length_angstrom": 1.518}
{"bond": "C21-Br22", "length_angstrom": 1.978}
{"bond": "C21-S23", "length_angstrom": 1.787}
{"bond": "C12:C3", "length_angstrom": 1.408}
{"bond": "S23-C15", "length_angstrom": 1.853}
{"bond": "C1-H24", "length_angstrom": 1.080}
{"bond": "C1-H25", "length_angstrom": 1.082}
{"bond": "C2-H26", "length_angstrom": 1.082}
{"bond": "C4-H27", "length_angstrom": 1.081}
{"bond": "C5-H28", "length_angstrom": 1.080}
{"bond": "C10-H29", "length_angstrom": 1.089}
{"bond": "C10-H30", "length_angstrom": 1.092}
{"bond": "C10-H31", "length_angstrom": 1.092}
{"bond": "C11-H32", "length_angstrom": 1.096}
{"bond": "C11-H33", "length_angstrom": 1.090}
{"bond": "C11-H34", "length_angstrom": 1.090}
{"bond": "C13-H35", "length_angstrom": 1.086}
{"bond": "C14-H36", "length_angstrom": 1.085}
{"bond": "C14-H37", "length_angstrom": 1.090}
{"bond": "C14-H38", "length_angstrom": 1.090}
{"bond": "C16-H39", "length_angstrom": 1.089}
{"bond": "C16-H40", "length_angstrom": 1.093}
{"bond": "C17-H41", "length_angstrom": 1.104}
{"bond": "C19-H42", "length_angstrom": 1.087}
{"bond": "C19-H43", "length_angstrom": 1.092}
{"bond": "C20-H44", "length_angstrom": 1.091}
{"bond": "C20-H45", "length_angstrom": 1.088}
{"bond": "C21-H46", "length_angstrom": 1.084}

{"angle": "C1-C2-C3", "value_degrees": 124.1}
{"angle": "C2-C3-C4", "value_degrees": 117.4}
{"angle": "C2-C3-C12", "value_degrees": 123.1}
{"angle": "C4-C3-C12", "value_degrees": 119.5}
{"angle": "C3-C4-C5", "value_degrees": 121.6}
{"angle": "C4-C5-C6", "value_degrees": 118.9}
{"angle": "C5-C6-Cl7", "value_degrees": 117.0}
{"angle": "C5-C6-C8", "value_degrees": 121.8}
{"angle": "Cl7-C6-C8", "value_degrees": 121.2}
{"angle": "C6-C8-N9", "value_degrees": 122.9}
{"angle": "C6-C8-C12", "value_degrees": 118.8}
{"angle": "N9-C8-C12", "value_degrees": 118.3}
{"angle": "C8-N9-C10", "value_degrees": 118.5}
{"angle": "C8-N9-C11", "value_degrees": 114.6}

C=Cc1ccc(Cl)c(N(C)C)c1[C@@H](C)[C@]1(CC=O)CC[C@H](Br)S1:

{"bond": "C1=C2", "length_angstrom": 1.335}
{"bond": "C2-C3", "length_angstrom": 1.480}
{"bond": "C3:C4", "length_angstrom": 1.395}
{"bond": "C4:C5", "length_angstrom": 1.380}
{"bond": "C5:C6", "length_angstrom": 1.386}
{"bond": "C6-Cl7", "length_angstrom": 1.736}
{"bond": "C6:C8", "length_angstrom": 1.402}
{"bond": "C8-N9", "length_angstrom": 1.426}
{"bond": "N9-C10", "length_angstrom": 1.458}
{"bond": "N9-C11", "length_angstrom": 1.457}
{"bond": "C8:C12", "length_angstrom": 1.415}
{"bond": "C12-C13", "length_angstrom": 1.527}
{"bond": "C13-C14", "length_angstrom": 1.528}
{"bond": "C13-C15", "length_angstrom": 1.559}
{"bond": "C15-C16", "length_angstrom": 1.539}
{"bond": "C16-C17", "length_angstrom": 1.511}
{"bond": "C17=O18", "length_angstrom": 1.208}
{"bond": "C15-C19", "length_angstrom": 1.535}
{"bond": "C19-C20", "length_angstrom": 1.522}
{"bond": "C20-C21", "length_angstrom": 1.517}
{"bond": "C21-Br22", "length_angstrom": 1.981}
{"bond": "C21-S23", "length_angstrom": 1.783}
{"bond": "C12:C3", "length_angstrom": 1.411}
{"bond": "S23-C15", "length_angstrom": 1.863}
{"bond": "C1-H24", "length_angstrom": 1.080}
{"bond": "C1-H25", "length_angstrom": 1.082}
{"bond": "C2-H26", "length_angstrom": 1.084}
{"bond": "C4-H27", "length_angstrom": 1.080}
{"bond": "C5-H28", "length_angstrom": 1.080}
{"bond": "C10-H29", "length_angstrom": 1.087}
{"bond": "C10-H30", "length_angstrom": 1.095}
{"bond": "C10-H31", "length_angstrom": 1.091}
{"bond": "C11-H32", "length_angstrom": 1.092}
{"bond": "C11-H33", "length_angstrom": 1.092}
{"bond": "C11-H34", "length_angstrom": 1.088}
{"bond": "C13-H35", "length_angstrom": 1.091}
{"bond": "C14-H36", "length_angstrom": 1.088}
{"bond": "C14-H37", "length_angstrom": 1.084}
{"bond": "C14-H38", "length_angstrom": 1.090}
{"bond": "C16-H39", "length_angstrom": 1.090}
{"bond": "C16-H40", "length_angstrom": 1.095}
{"bond": "C17-H41", "length_angstrom": 1.104}
{"bond": "C19-H42", "length_angstrom": 1.088}
{"bond": "C19-H43", "length_angstrom": 1.087}
{"bond": "C20-H44", "length_angstrom": 1.088}
{"bond": "C20-H45", "length_angstrom": 1.093}
{"bond": "C21-H46", "length_angstrom": 1.084}

{"angle": "C1-C2-C3", "value_degrees": 123.0}
{"angle": "C2-C3-C4", "value_degrees": 117.0}
{"angle": "C2-C3-C12", "value_degrees": 122.8}
{"angle": "C4-C3-C12", "value_degrees": 120.2}
{"angle": "C3-C4-C5", "value_degrees": 121.0}
{"angle": "C4-C5-C6", "value_degrees": 118.9}
{"angle": "C5-C6-Cl7", "value_degrees": 116.6}
{"angle": "C5-C6-C8", "value_degrees": 122.3}
{"angle": "Cl7-C6-C8", "value_degrees": 121.1}
{"angle": "C6-C8-N9", "value_degrees": 122.4}
{"angle": "C6-C8-C12", "value_degrees": 118.3}
{"angle": "N9-C8-C12", "value_degrees": 119.2}
{"angle": "C8-N9-C10", "value_degrees": 114.1}
{"angle": "C8-N9-C11", "value_degrees": 117.5}

C=Cc1ccc(F)c(Cl)c1/C=C/[C@@]1(C(C)(C)C)CC[C@@H](F)[C@H]1F:

{"bond": "C1=C2", "length_angstrom": 1.336}
{"bond": "C2-C3", "length_angstrom": 1.472}
{"bond": "C3:C4", "length_angstrom": 1.398}
{"bond": "C4:C5", "length_angstrom": 1.385}
{"bond": "C5:C6", "length_angstrom": 1.382}
{"bond": "C6-F7", "length_angstrom": 1.335}
{"bond": "C6:C8", "length_angstrom": 1.386}
{"bond": "C8-Cl9", "length_angstrom": 1.725}
{"bond": "C8:C10", "length_angstrom": 1.402}
{"bond": "C10-C11", "length_angstrom": 1.473}
{"bond": "C11=C12", "length_angstrom": 1.336}
{"bond": "C12-C13", "length_angstrom": 1.512}
{"bond": "C13-C14", "length_angstrom": 1.567}
{"bond": "C14-C15", "length_angstrom": 1.533}
{"bond": "C14-C16", "length_angstrom": 1.531}
{"bond": "C14-C17", "length_angstrom": 1.530}
{"bond": "C13-C18", "length_angstrom": 1.539}
{"bond": "C18-C19", "length_angstrom": 1.543}
{"bond": "C19-C20", "length_angstrom": 1.530}
{"bond": "C20-F21", "length_angstrom": 1.386}
{"bond": "C20-C22", "length_angstrom": 1.523}
{"bond": "C22-F23", "length_angstrom": 1.378}
{"bond": "C10:C3", "length_angstrom": 1.409}
{"bond": "C22-C13", "length_angstrom": 1.539}
{"bond": "C1-H24", "length_angstrom": 1.082}
{"bond": "C1-H25", "length_angstrom": 1.080}
{"bond": "C2-H26", "length_angstrom": 1.083}
{"bond": "C4-H27", "length_angstrom": 1.080}
{"bond": "C5-H28", "length_angstrom": 1.080}
{"bond": "C11-H29", "length_angstrom": 1.083}
{"bond": "C12-H30", "length_angstrom": 1.084}
{"bond": "C15-H31", "length_angstrom": 1.091}
{"bond": "C15-H32", "length_angstrom": 1.088}
{"bond": "C15-H33", "length_angstrom": 1.089}
{"bond": "C16-H34", "length_angstrom": 1.090}
{"bond": "C16-H35", "length_angstrom": 1.090}
{"bond": "C16-H36", "length_angstrom": 1.090}
{"bond": "C17-H37", "length_angstrom": 1.090}
{"bond": "C17-H38", "length_angstrom": 1.091}
{"bond": "C17-H39", "length_angstrom": 1.090}
{"bond": "C18-H40", "length_angstrom": 1.086}
{"bond": "C18-H41", "length_angstrom": 1.090}
{"bond": "C19-H42", "length_angstrom": 1.088}
{"bond": "C19-H43", "length_angstrom": 1.089}
{"bond": "C20-H44", "length_angstrom": 1.088}
{"bond": "C22-H45", "length_angstrom": 1.092}

{"angle": "C1-C2-C3", "value_degrees": 124.8}
{"angle": "C2-C3-C4", "value_degrees": 119.5}
{"angle": "C2-C3-C10", "value_degrees": 120.9}
{"angle": "C4-C3-C10", "value_degrees": 119.5}
{"angle": "C3-C4-C5", "value_degrees": 121.6}
{"angle": "C4-C5-C6", "value_degrees": 118.6}
{"angle": "C5-C6-F7", "value_degrees": 119.3}
{"angle": "C5-C6-C8", "value_degrees": 121.2}
{"angle": "F7-C6-C8", "value_degrees": 119.5}
{"angle": "C6-C8-Cl9", "value_degrees": 118.3}
{"angle": "C6-C8-C10", "value_degrees": 120.7}
{"angle": "Cl9-C8-C10", "value_degrees": 121.0}
{"angle": "C8-C10-C11", "value_degrees": 118.5}
{"angle": "C8-C10-C3", "value_degrees": 118.4}

C=Cc1ccc(F)c(Cl)c1/C=C/[C@@]1(C(C)(C)C)CC[C@H](F)[C@@H]1F:

{"bond": "C1=C2", "length_angstrom": 1.336}
{"bond": "C2-C3", "length_angstrom": 1.473}
{"bond": "C3:C4", "length_angstrom": 1.398}
{"bond": "C4:C5", "length_angstrom": 1.385}
{"bond": "C5:C6", "length_angstrom": 1.382}
{"bond": "C6-F7", "length_angstrom": 1.334}
{"bond": "C6:C8", "length_angstrom": 1.386}
{"bond": "C8-Cl9", "length_angstrom": 1.725}
{"bond": "C8:C10", "length_angstrom": 1.402}
{"bond": "C10-C11", "length_angstrom": 1.473}
{"bond": "C11=C12", "length_angstrom": 1.336}
{"bond": "C12-C13", "length_angstrom": 1.517}
{"bond": "C13-C14", "length_angstrom": 1.567}
{"bond": "C14-C15", "length_angstrom": 1.532}
{"bond": "C14-C16", "length_angstrom": 1.531}
{"bond": "C14-C17", "length_angstrom": 1.533}
{"bond": "C13-C18", "length_angstrom": 1.543}
{"bond": "C18-C19", "length_angstrom": 1.544}
{"bond": "C19-C20", "length_angstrom": 1.531}
{"bond": "C20-F21", "length_angstrom": 1.380}
{"bond": "C20-C22", "length_angstrom": 1.524}
{"bond": "C22-F23", "length_angstrom": 1.386}
{"bond": "C10:C3", "length_angstrom": 1.409}
{"bond": "C22-C13", "length_angstrom": 1.539}
{"bond": "C1-H24", "length_angstrom": 1.082}
{"bond": "C1-H25", "length_angstrom": 1.080}
{"bond": "C2-H26", "length_angstrom": 1.083}
{"bond": "C4-H27", "length_angstrom": 1.080}
{"bond": "C5-H28", "length_angstrom": 1.080}
{"bond": "C11-H29", "length_angstrom": 1.082}
{"bond": "C12-H30", "length_angstrom": 1.086}
{"bond": "C15-H31", "length_angstrom": 1.091}
{"bond": "C15-H32", "length_angstrom": 1.091}
{"bond": "C15-H33", "length_angstrom": 1.089}
{"bond": "C16-H34", "length_angstrom": 1.091}
{"bond": "C16-H35", "length_angstrom": 1.090}
{"bond": "C16-H36", "length_angstrom": 1.090}
{"bond": "C17-H37", "length_angstrom": 1.091}
{"bond": "C17-H38", "length_angstrom": 1.088}
{"bond": "C17-H39", "length_angstrom": 1.086}
{"bond": "C18-H40", "length_angstrom": 1.087}
{"bond": "C18-H41", "length_angstrom": 1.087}
{"bond": "C19-H42", "length_angstrom": 1.088}
{"bond": "C19-H43", "length_angstrom": 1.088}
{"bond": "C20-H44", "length_angstrom": 1.089}
{"bond": "C22-H45", "length_angstrom": 1.089}

{"angle": "C1-C2-C3", "value_degrees": 124.5}
{"angle": "C2-C3-C4", "value_degrees": 119.4}
{"angle": "C2-C3-C10", "value_degrees": 121.2}
{"angle": "C4-C3-C10", "value_degrees": 119.4}
{"angle": "C3-C4-C5", "value_degrees": 121.7}
{"angle": "C4-C5-C6", "value_degrees": 118.6}
{"angle": "C5-C6-F7", "value_degrees": 119.4}
{"angle": "C5-C6-C8", "value_degrees": 121.2}
{"angle": "F7-C6-C8", "value_degrees": 119.5}
{"angle": "C6-C8-Cl9", "value_degrees": 118.4}
{"angle": "C6-C8-C10", "value_degrees": 120.7}
{"angle": "Cl9-C8-C10", "value_degrees": 120.9}
{"angle": "C8-C10-C11", "value_degrees": 118.4}
{"angle": "C8-C10-C3", "value_degrees": 118.5}

C=Cc1ccc(F)c(Cl)c1/C=C\[C@@]1(C(C)(C)C)CC[C@H](F)[C@@H]1F:

{"bond": "C1=C2", "length_angstrom": 1.336}
{"bond": "C2-C3", "length_angstrom": 1.470}
{"bond": "C3:C4", "length_angstrom": 1.398}
{"bond": "C4:C5", "length_angstrom": 1.384}
{"bond": "C5:C6", "length_angstrom": 1.382}
{"bond": "C6-F7", "length_angstrom": 1.334}
{"bond": "C6:C8", "length_angstrom": 1.387}
{"bond": "C8-Cl9", "length_angstrom": 1.723}
{"bond": "C8:C10", "length_angstrom": 1.401}
{"bond": "C10-C11", "length_angstrom": 1.485}
{"bond": "C11=C12", "length_angstrom": 1.341}
{"bond": "C12-C13", "length_angstrom": 1.518}
{"bond": "C13-C14", "length_angstrom": 1.577}
{"bond": "C14-C15", "length_angstrom": 1.531}
{"bond": "C14-C16", "length_angstrom": 1.534}
{"bond": "C14-C17", "length_angstrom": 1.533}
{"bond": "C13-C18", "length_angstrom": 1.547}
{"bond": "C18-C19", "length_angstrom": 1.545}
{"bond": "C19-C20", "length_angstrom": 1.527}
{"bond": "C20-F21", "length_angstrom": 1.381}
{"bond": "C20-C22", "length_angstrom": 1.519}
{"bond": "C22-F23", "length_angstrom": 1.389}
{"bond": "C10:C3", "length_angstrom": 1.407}
{"bond": "C22-C13", "length_angstrom": 1.543}
{"bond": "C1-H24", "length_angstrom": 1.082}
{"bond": "C1-H25", "length_angstrom": 1.080}
{"bond": "C2-H26", "length_angstrom": 1.082}
{"bond": "C4-H27", "length_angstrom": 1.080}
{"bond": "C5-H28", "length_angstrom": 1.080}
{"bond": "C11-H29", "length_angstrom": 1.086}
{"bond": "C12-H30", "length_angstrom": 1.086}
{"bond": "C15-H31", "length_angstrom": 1.090}
{"bond": "C15-H32", "length_angstrom": 1.091}
{"bond": "C15-H33", "length_angstrom": 1.090}
{"bond": "C16-H34", "length_angstrom": 1.089}
{"bond": "C16-H35", "length_angstrom": 1.091}
{"bond": "C16-H36", "length_angstrom": 1.086}
{"bond": "C17-H37", "length_angstrom": 1.090}
{"bond": "C17-H38", "length_angstrom": 1.090}
{"bond": "C17-H39", "length_angstrom": 1.089}
{"bond": "C18-H40", "length_angstrom": 1.085}
{"bond": "C18-H41", "length_angstrom": 1.085}
{"bond": "C19-H42", "length_angstrom": 1.088}
{"bond": "C19-H43", "length_angstrom": 1.088}
{"bond": "C20-H44", "length_angstrom": 1.087}
{"bond": "C22-H45", "length_angstrom": 1.089}

{"angle": "C1-C2-C3", "value_degrees": 125.1}
{"angle": "C2-C3-C4", "value_degrees": 120.3}
{"angle": "C2-C3-C10", "value_degrees": 120.2}
{"angle": "C4-C3-C10", "value_degrees": 119.4}
{"angle": "C3-C4-C5", "value_degrees": 121.6}
{"angle": "C4-C5-C6", "value_degrees": 118.6}
{"angle": "C5-C6-F7", "value_degrees": 119.4}
{"angle": "C5-C6-C8", "value_degrees": 121.1}
{"angle": "F7-C6-C8", "value_degrees": 119.5}
{"angle": "C6-C8-Cl9", "value_degrees": 118.3}
{"angle": "C6-C8-C10", "value_degrees": 120.6}
{"angle": "Cl9-C8-C10", "value_degrees": 121.1}
{"angle": "C8-C10-C11", "value_degrees": 118.4}
{"angle": "C8-C10-C3", "value_degrees": 118.4}